Computed conformers (isolated molecules, atoms numbered as in the SMILES, hydrogens last, from a machine-learned potential, ±0.1 kcal/mol)

CC(=O)CS(=O)(=O)CC(=O)c1sncc1OC(=O)n1cncn1:

{"conformer": "1", "shape": "C1-C2-C4-S5 -166°; C2-C4-S5-O6 163°; C4-S5-C8-C9 56°; S5-C8-C9-O10 -84°; C8-C9-C11-S12 175°", "delta_e_kcal_per_mol": 0.00}
{"conformer": "2", "shape": "C1-C2-C4-S5 -63°; C2-C4-S5-O6 67°; C4-S5-C8-C9 175°; S5-C8-C9-O10 -99°; C8-C9-C11-S12 -175°", "delta_e_kcal_per_mol": 2.13}
{"conformer": "3", "shape": "C1-C2-C4-S5 -101°; C2-C4-S5-O6 -179°; C4-S5-C8-C9 -59°; S5-C8-C9-O10 10°; C8-C9-C11-S12 -178°", "delta_e_kcal_per_mol": 2.79}
{"conformer": "4", "shape": "C1-C2-C4-S5 -104°; C2-C4-S5-O6 172°; C4-S5-C8-C9 -64°; S5-C8-C9-O10 99°; C8-C9-C11-S12 -18°", "delta_e_kcal_per_mol": 3.71}
{"conformer": "5", "shape": "C1-C2-C4-S5 -100°; C2-C4-S5-O6 173°; C4-S5-C8-C9 -76°; S5-C8-C9-O10 79°; C8-C9-C11-S12 3°", "delta_e_kcal_per_mol": 3.77}

CC(=O)CS(=O)(=O)c1nnn[nH]1:

{"conformer": "1", "shape": "C1-C2-C4-S5 -164°; C2-C4-S5-O6 52°; C4-S5-C8-N9 -57°", "delta_e_kcal_per_mol": 0.00}
{"conformer": "2", "shape": "C1-C2-C4-S5 53°; C2-C4-S5-O6 165°; C4-S5-C8-N9 -67°", "delta_e_kcal_per_mol": 0.82}
{"conformer": "3", "shape": "C1-C2-C4-S5 59°; C2-C4-S5-O6 32°; C4-S5-C8-N9 -39°", "delta_e_kcal_per_mol": 1.27}
{"conformer": "4", "shape": "C1-C2-C4-S5 80°; C2-C4-S5-O6 73°; C4-S5-C8-N9 51°", "delta_e_kcal_per_mol": 1.42}

CC(=O)CSC(C)(C)c1cccc(NC(=O)c2cn[nH]n2)n1:

{"conformer": "1", "shape": "C1-C2-C4-S5 -165°; C2-C4-S5-C6 84°; C4-S5-C6-C7 -174°; S5-C6-C9-C10 -80°; C12-C13-N14-C15 4°", "delta_e_kcal_per_mol": 0.00}
{"conformer": "2", "shape": "C1-C2-C4-S5 64°; C2-C4-S5-C6 91°; C4-S5-C6-C7 -58°; S5-C6-C9-C10 84°; C12-C13-N14-C15 1°", "delta_e_kcal_per_mol": 0.03}
{"conformer": "3", "shape": "C1-C2-C4-S5 60°; C2-C4-S5-C6 67°; C4-S5-C6-C7 44°; S5-C6-C9-C10 -61°; C12-C13-N14-C15 2°", "delta_e_kcal_per_mol": 1.23}
{"conformer": "4", "shape": "C1-C2-C4-S5 -52°; C2-C4-S5-C6 -172°; C4-S5-C6-C7 -67°; S5-C6-C9-C10 53°; C12-C13-N14-C15 0°", "delta_e_kcal_per_mol": 1.28}
{"conformer": "5", "shape": "C1-C2-C4-S5 -63°; C2-C4-S5-C6 -84°; C4-S5-C6-C7 58°; S5-C6-C9-C10 -59°; C12-C13-N14-C15 -1°", "delta_e_kcal_per_mol": 1.63}

CC(=O)CS[C@H](OC(F)(F)F)C(=O)Oc1nc(C(C)=O)n(C)n1:

{"conformer": "1", "shape": "C1-C2-C4-S5 78°; C2-C4-S5-C6 -122°; C4-S5-C6-O7 62°; S5-C6-O7-C8 151°; C6-O7-C8-F9 174°", "delta_e_kcal_per_mol": 0.00}
{"conformer": "2", "shape": "C1-C2-C4-S5 175°; C2-C4-S5-C6 -172°; C4-S5-C6-O7 62°; S5-C6-O7-C8 153°; C6-O7-C8-F9 -65°", "delta_e_kcal_per_mol": 0.25}
{"conformer": "3", "shape": "C1-C2-C4-S5 -45°; C2-C4-S5-C6 -68°; C4-S5-C6-O7 68°; S5-C6-O7-C8 153°; C6-O7-C8-F9 175°", "delta_e_kcal_per_mol": 0.28}
{"conformer": "4", "shape": "C1-C2-C4-S5 68°; C2-C4-S5-C6 -95°; C4-S5-C6-O7 84°; S5-C6-O7-C8 112°; C6-O7-C8-F9 -179°", "delta_e_kcal_per_mol": 1.85}
{"conformer": "5", "shape": "C1-C2-C4-S5 -80°; C2-C4-S5-C6 -59°; C4-S5-C6-O7 -142°; S5-C6-O7-C8 78°; C6-O7-C8-F9 149°", "delta_e_kcal_per_mol": 4.65}

CC(=O)CSc1cnno1:

{"conformer": "1", "shape": "C1-C2-C4-S5 -62°; C2-C4-S5-C6 -68°; C4-S5-C6-C7 0°", "delta_e_kcal_per_mol": 0.00}
{"conformer": "2", "shape": "C1-C2-C4-S5 166°; C2-C4-S5-C6 -61°; C4-S5-C6-C7 162°", "delta_e_kcal_per_mol": 0.59}
{"conformer": "3", "shape": "C1-C2-C4-S5 -179°; C2-C4-S5-C6 180°; C4-S5-C6-C7 180°", "delta_e_kcal_per_mol": 0.74}
{"conformer": "4", "shape": "C1-C2-C4-S5 -65°; C2-C4-S5-C6 84°; C4-S5-C6-C7 -155°", "delta_e_kcal_per_mol": 0.75}

CC(=O)C[Si](C)(C)[C@H]1CC[C@H]2CCCC[C@H]21:

{"conformer": "1", "shape": "C1-C2-C4-Si5 -99°; C2-C4-Si5-C6 173°; C4-Si5-C8-C9 -172°; C10 on C11 axial; C8 on C16 equatorial", "delta_e_kcal_per_mol": 0.00}
{"conformer": "2", "shape": "C1-C2-C4-Si5 100°; C2-C4-Si5-C6 66°; C4-Si5-C8-C9 71°; C10 on C11 axial; C8 on C16 equatorial", "delta_e_kcal_per_mol": 0.39}
{"conformer": "3", "shape": "C1-C2-C4-Si5 -98°; C2-C4-Si5-C6 54°; C4-Si5-C8-C9 -173°; C10 on C11 axial; C8 on C16 equatorial", "delta_e_kcal_per_mol": 0.45}
{"conformer": "4", "shape": "C1-C2-C4-Si5 99°; C2-C4-Si5-C6 67°; C4-Si5-C8-C9 -172°; C10 on C11 axial; C8 on C16 equatorial", "delta_e_kcal_per_mol": 0.48}
{"conformer": "5", "shape": "C1-C2-C4-Si5 -85°; C2-C4-Si5-C6 -39°; C4-Si5-C8-C9 67°; C10 on C11 axial; C8 on C16 equatorial", "delta_e_kcal_per_mol": 1.38}